**Computed bond strengths (gas phase, 298.15 K, from a machine-learned potential, ±0.5 kcal/mol)**

**CC(=O)C1CCCC1S**

{"bond": "C-S", "radicals_formed": "CC(=O)C1[CH]CCC1 + [SH]", "bond_dissociation_enthalpy_kcal_per_mol": 72.8}
{"bond": "C-C", "radicals_formed": "C[C]=O + SC1[CH]CCC1", "bond_dissociation_enthalpy_kcal_per_mol": 80.5}
{"bond": "C-C", "radicals_formed": "[CH3] + O=[C]C1CCCC1S", "bond_dissociation_enthalpy_kcal_per_mol": 85.3}
{"bond": "C-H", "radicals_formed": "CC(=O)[C]1CCCC1S + [H]", "bond_dissociation_enthalpy_kcal_per_mol": 85.7}
{"bond": "S-H", "radicals_formed": "CC(=O)C1CCCC1[S] + [H]", "bond_dissociation_enthalpy_kcal_per_mol": 87.6}
{"bond": "C-H", "radicals_formed": "CC(=O)C1CCC[C]1S + [H]", "bond_dissociation_enthalpy_kcal_per_mol": 90.8}
{"bond": "C-H", "radicals_formed": "[CH2]C(=O)C1CCCC1S + [H]", "bond_dissociation_enthalpy_kcal_per_mol": 96.4}
{"bond": "C-H", "radicals_formed": "CC(=O)C1[CH]CCC1S + [H]", "bond_dissociation_enthalpy_kcal_per_mol": 96.8}
{"bond": "C-H", "radicals_formed": "CC(=O)C1CC[CH]C1S + [H]", "bond_dissociation_enthalpy_kcal_per_mol": 96.9}
{"bond": "C-H", "radicals_formed": "CC(=O)C1C[CH]CC1S + [H]", "bond_dissociation_enthalpy_kcal_per_mol": 97.7}

**CC(=O)C1CCCC1S(C)(=O)=O**

{"bond": "C-S", "radicals_formed": "CC(=O)C1[CH]CCC1 + C[S](=O)=O", "bond_dissociation_enthalpy_kcal_per_mol": 72.1}
{"bond": "C-S", "radicals_formed": "CC(=O)C1CCCC1[S](=O)=O + [CH3]", "bond_dissociation_enthalpy_kcal_per_mol": 72.3}
{"bond": "C-C", "radicals_formed": "C[C]=O + CS(=O)(=O)C1[CH]CCC1", "bond_dissociation_enthalpy_kcal_per_mol": 82.0}
{"bond": "C-C", "radicals_formed": "[CH3] + CS(=O)(=O)C1CCCC1[C]=O", "bond_dissociation_enthalpy_kcal_per_mol": 85.9}
{"bond": "C-H", "radicals_formed": "CC(=O)[C]1CCCC1S(C)(=O)=O + [H]", "bond_dissociation_enthalpy_kcal_per_mol": 87.5}
{"bond": "C-H", "radicals_formed": "CC(=O)C1CCC[C]1S(C)(=O)=O + [H]", "bond_dissociation_enthalpy_kcal_per_mol": 96.0}
{"bond": "C-H", "radicals_formed": "[CH2]C(=O)C1CCCC1S(C)(=O)=O + [H]", "bond_dissociation_enthalpy_kcal_per_mol": 96.5}
{"bond": "C-H", "radicals_formed": "CC(=O)C1CC[CH]C1S(C)(=O)=O + [H]", "bond_dissociation_enthalpy_kcal_per_mol": 97.4}
{"bond": "C-H", "radicals_formed": "CC(=O)C1[CH]CCC1S(C)(=O)=O + [H]", "bond_dissociation_enthalpy_kcal_per_mol": 97.9}
{"bond": "C-H", "radicals_formed": "CC(=O)C1C[CH]CC1S(C)(=O)=O + [H]", "bond_dissociation_enthalpy_kcal_per_mol": 98.2}
{"bond": "C-H", "radicals_formed": "[CH2]S(=O)(=O)C1CCCC1C(C)=O + [H]", "bond_dissociation_enthalpy_kcal_per_mol": 104.0}

**CC(=O)NC1CCCC1C(=O)O**

{"bond": "C-C", "radicals_formed": "[CH3] + O=[C]NC1CCCC1C(=O)O", "bond_dissociation_enthalpy_kcal_per_mol": 91.4}
{"bond": "C-H", "radicals_formed": "CC(=O)NC1CCC[C]1C(=O)O + [H]", "bond_dissociation_enthalpy_kcal_per_mol": 92.4}
{"bond": "C-H", "radicals_formed": "CC(=O)N[C]1CCCC1C(=O)O + [H]", "bond_dissociation_enthalpy_kcal_per_mol": 92.6}
{"bond": "C-C", "radicals_formed": "CC(=O)NC1[CH]CCC1 + O=[C]O", "bond_dissociation_enthalpy_kcal_per_mol": 93.7}
{"bond": "C-N", "radicals_formed": "CC([NH])=O + O=C(O)C1[CH]CCC1", "bond_dissociation_enthalpy_kcal_per_mol": 97.7}
{"bond": "C-H", "radicals_formed": "[CH2]C(=O)NC1CCCC1C(=O)O + [H]", "bond_dissociation_enthalpy_kcal_per_mol": 98.6}
{"bond": "C-H", "radicals_formed": "CC(=O)NC1CC[CH]C1C(=O)O + [H]", "bond_dissociation_enthalpy_kcal_per_mol": 99.6}
{"bond": "C-H", "radicals_formed": "CC(=O)NC1C[CH]CC1C(=O)O + [H]", "bond_dissociation_enthalpy_kcal_per_mol": 99.7}
{"bond": "C-N", "radicals_formed": "C[C]=O + [NH]C1CCCC1C(=O)O", "bond_dissociation_enthalpy_kcal_per_mol": 99.9}
{"bond": "C-H", "radicals_formed": "CC(=O)NC1[CH]CCC1C(=O)O + [H]", "bond_dissociation_enthalpy_kcal_per_mol": 100.2}
{"bond": "N-H", "radicals_formed": "CC(=O)[N]C1CCCC1C(=O)O + [H]", "bond_dissociation_enthalpy_kcal_per_mol": 109.2}
{"bond": "C-O", "radicals_formed": "CC(=O)NC1CCCC1[C]=O + [OH]", "bond_dissociation_enthalpy_kcal_per_mol": 112.6}
{"bond": "O-H", "radicals_formed": "CC(=O)NC1CCCC1C([O])=O + [H]", "bond_dissociation_enthalpy_kcal_per_mol": 112.9}